## Reaction thermochemistry (calculated, isolated molecules, 298.15 K, machine-learned potential, ±3 kJ/mol)

reaction	heat of reaction (kJ/mol)	Gibbs energy of reaction (kJ/mol)
C#Cc1ccc2ccc(CN)nc2c1 + chlorine (ClCl) = C#Cc1ccc2ccc(CN)nc2c1Cl + hydrogen chloride (Cl)	-112.1	-109.6
C#Cc1ccc2ccc(CN)nc2c1 + hydrogen ([H][H]) = C=Cc1ccc2ccc(CN)nc2c1	-173.6	-136.3
C#Cc1ccc2ccc(CN)nc2c1 + nitric acid (O[N+](=O)[O-]) = C#Cc1cc2nc(CN)ccc2cc1[N+](=O)[O-] + water (O)	-104.1	-98.1
C#Cc1ccc2ccc(CN)nc2c1 + methane (C) = C#Cc1ccc2ccc(C)nc2c1 + methylamine (CN)	18.5	9.7